# Bonds broken and formed, calculated (gas phase, 298.15 K, bond dissociation enthalpies in kJ/mol, machine-learned potential, ±2 kJ/mol)

N#Cc1cnnc(C=O)c1 + ClCl -> N#Cc1cc(C=O)nnc1Cl + Cl; broken C-H in N#Cc1cnnc(C=O)c1 464.2, Cl-Cl in ClCl 242.0; formed C-Cl in N#Cc1cc(C=O)nnc1Cl 388.5, H-Cl in Cl 431.1; ΔH 706.2 - 819.6 = -113.4 kJ/mol